Calculated positions (Å), displacements from the relaxed shape (Å), forces (eV/Å, ±0.009) and work on the way back, half of force times distance (eV), distorted molecules. Atoms in the order of the SMILES, hydrogens last

C#CCC[C@@H](O)[C@@H](O)C=C:

atom x y z dx dy dz Fx Fy Fz work
C1 0.657 2.003 3.820 -0.140 -0.014 0.015 2.388 -2.829 -11.857 0.236
C2 0.885 1.679 2.627 -0.139 -0.131 -0.011 1.498 0.842 2.533 0.173
C3 1.388 1.343 1.186 0.125 -0.198 -0.037 -12.666 7.174 3.329 1.563
C4 0.202 0.650 0.636 0.003 0.032 0.008 0.977 -1.782 -1.728 0.034
C5 0.343 0.386 -0.874 -0.086 -0.003 -0.025 10.504 3.153 8.731 0.566
O6 1.668 -0.189 -0.971 -0.016 0.061 0.035 -1.374 -0.646 -0.545 0.018
C7 -0.670 -0.107 -1.384 0.003 0.340 0.107 -2.077 -16.978 -5.859 3.203
O8 -0.331 -0.580 -2.981 -0.051 -0.018 -0.119 0.865 2.242 2.178 0.172
C9 -0.648 -1.780 -0.669 0.184 0.019 0.205 -18.463 14.447 2.528 1.302
C10 -1.936 -2.300 -0.505 0.065 -0.037 -0.071 -0.571 0.069 3.134 0.131
H11 0.467 2.181 4.709 -0.141 -0.025 -0.123 -1.783 1.605 7.679 0.367
H12 1.388 2.347 0.650 0.112 -0.140 -0.027 -0.323 -0.433 0.732 -0.002
H13 2.251 1.175 1.029 0.006 0.086 -0.067 11.056 -4.082 -1.190 0.102
H14 -0.712 1.117 0.874 0.079 0.062 0.099 -0.872 0.828 0.284 -0.005
H15 0.194 -0.312 1.087 -0.019 0.027 -0.062 -0.411 -1.069 0.324 0.021
H16 0.396 1.206 -1.341 -0.043 -0.148 0.031 1.502 7.535 -3.038 0.637
H17 1.700 -0.444 -1.895 -0.066 0.013 0.047 0.348 -0.312 -0.295 0.020
H18 -1.565 0.079 -1.571 0.052 -0.024 -0.153 -7.486 2.857 -0.266 0.209
H19 -0.890 -1.318 -3.170 -0.064 -0.081 0.103 -0.641 -0.649 0.249 -0.060
H20 -0.102 -2.358 -0.888 -0.167 0.045 -0.077 14.699 -13.151 -4.401 1.354
H21 -2.912 -1.688 -0.500 -0.013 -0.027 -0.010 1.807 -0.517 -0.181 0.004
H22 -2.174 -3.266 0.185 -0.084 -0.018 0.185 1.023 1.696 -2.341 0.275

Sum of the work: 10.320 eV. Energy above the relaxed shape: 10.565 eV

CCC/C=C/CC#N:

atom x y z dx dy dz Fx Fy Fz work
C1 1.256 -1.541 -1.305 0.000 0.000 0.000 0.016 -0.005 -0.006 0.000
C2 1.541 -0.057 -1.479 0.000 0.000 0.000 -0.014 0.022 -0.005 0.000
C3 0.312 0.819 -1.219 0.000 0.000 0.000 0.036 -0.002 -0.017 0.000
C4 -0.170 0.731 0.194 0.000 0.000 0.000 -0.083 -0.038 -0.130 0.000
C5 -1.378 0.301 0.548 0.000 0.000 0.000 -1.639 -0.728 -1.745 0.000
C6 -1.887 0.194 1.961 0.000 0.000 0.000 -0.098 -0.030 -0.067 0.000
C7 -0.905 0.608 2.961 0.000 0.000 0.000 0.121 0.052 0.090 0.000
N8 -0.114 0.940 3.737 0.000 0.000 0.000 -0.092 -0.041 -0.084 0.000
H9 2.134 -2.140 -1.545 0.000 0.000 0.000 -0.006 0.000 0.010 0.000
H10 0.444 -1.858 -1.960 0.000 0.000 0.000 -0.001 0.001 0.000 0.000
H11 0.964 -1.769 -0.280 0.000 0.000 0.000 -0.008 -0.002 -0.002 0.000
H12 2.346 0.248 -0.806 0.000 0.000 0.000 0.003 -0.006 0.006 0.000
H13 1.896 0.134 -2.493 0.000 0.000 0.000 -0.001 -0.001 0.004 0.000
H14 0.568 1.857 -1.442 0.000 0.000 0.000 0.002 0.013 0.001 0.000
H15 -0.492 0.534 -1.901 0.000 0.000 0.000 -0.009 -0.010 0.015 0.000
H16 0.532 1.031 0.967 0.000 0.000 0.000 -0.022 -0.009 0.010 0.000
H17 -2.157 -0.039 -0.290 -0.072 -0.031 -0.076 1.791 0.786 1.928 0.150
H18 -2.182 -0.833 2.182 0.000 0.000 0.000 0.000 0.001 -0.005 0.000
H19 -2.780 0.808 2.090 0.000 0.000 0.000 0.002 -0.005 -0.001 0.000

Sum of the work: 0.150 eV. Energy above the relaxed shape: 0.166 eV